Bonds broken and formed (calculated, isolated molecules, 298.15 K, bond dissociation enthalpies in kcal/mol, machine-learned potential, ±0.5 kcal/mol)

O=[N+]([O-])OC[SiH3] + CCl (chloromethane) -> CC([SiH3])O[N+](=O)[O-] + Cl (hydrogen chloride): ΔH -9.6 kcal/mol
  broken: C-H in O=[N+]([O-])OC[SiH3] 93.8, C-Cl in CCl (chloromethane) 83.6
  formed: C-C in CC([SiH3])O[N+](=O)[O-] 84.0, H-Cl in Cl (hydrogen chloride) 103.0